Geometry and vibrations (computed, gas phase, Å, at the energy minimum):

C=C[C@H](O/C=C/c1cccs1)C(=O)OC, C11H12O3S:

27
C=C[C@H](O/C=C/c1cccs1)C(=O)OC
H -1.585 2.995 1.930
H -0.450 -0.988 -0.289
C 1.218 -2.992 -1.063
C -1.064 1.467 -0.472
C 2.300 -3.906 -1.176
C 0.239 2.783 -1.878
H -1.907 0.110 0.916
C -2.133 2.101 1.662
C -3.435 1.979 1.904
H 2.357 -4.688 -1.917
C 0.446 -1.030 0.315
O -1.714 1.083 -1.409
O -0.064 2.344 -0.547
H 1.558 -0.184 1.916
H 1.087 3.449 -1.776
C 3.267 -3.686 -0.241
C 0.664 -0.156 1.308
H -0.614 3.303 -2.305
S 2.867 -2.368 0.783
H -3.974 1.083 1.630
H -3.993 2.774 2.377
H 0.351 -2.991 -1.707
H 4.190 -4.220 -0.093
H 0.490 1.930 -2.502
C 1.377 -2.088 -0.043
O -0.143 0.858 1.707
C -1.337 1.039 0.970

Frequencies (harmonic, cm-1): 19, 32, 55, 64, 74, 107, 130, 146, 157, 174, 235, 251, 291, 319, 354, 377, 414, 500, 511, 538, 584, 617, 658, 699, 730, 746, 787, 794, 815, 849, 866, 873, 911, 952, 957, 961, 1012, 1044, 1062, 1068, 1099, 1185, 1186, 1196, 1220, 1248, 1258, 1304, 1307, 1321, 1334, 1341, 1362, 1397, 1464, 1479, 1483, 1497, 1506, 1566, 1692, 1697, 1795, 3065, 3068, 3152, 3152, 3184, 3187, 3188, 3197, 3208, 3225, 3247, 3255
Zero-point energy: 5.691 eV
Entropy at 298.15 K (vibrations below 60 cm^-1 counted as 60): 529.6 J/(mol K)
Rotational constants (GHz): 1.027, 0.260, 0.240

C=C[C@H](O/C=C\c1cccs1)C(=O)OC, C11H12O3S:

27
C=C[C@H](O/C=C\c1cccs1)C(=O)OC
C 3.385 0.792 -0.599
H -2.627 -0.039 1.427
H -2.331 3.627 -0.370
H 1.189 0.992 -0.390
C -0.205 -0.486 1.835
H 3.557 1.431 -1.451
C 2.151 -0.295 1.049
C 4.384 0.116 0.044
H 5.437 0.113 -0.177
C 1.091 -0.814 1.892
H -0.938 -0.946 2.488
O -0.676 0.480 1.000
H -0.071 -2.261 -2.409
H -0.875 2.795 0.421
S 3.773 -0.805 1.347
C -2.156 -0.771 -0.493
H -3.565 1.520 -0.338
C -2.008 0.299 0.588
C -1.090 -2.079 -2.092
O -3.227 -1.228 -0.801
C -1.880 2.732 0.033
C -2.558 1.588 0.051
H -1.690 -1.694 -2.912
H -1.547 -2.988 -1.709
C 2.108 0.562 -0.027
H 1.362 -1.542 2.644
O -0.994 -1.098 -1.050

Frequencies (harmonic, cm-1): 13, 30, 34, 51, 82, 100, 143, 161, 171, 197, 219, 237, 286, 337, 348, 424, 474, 534, 558, 565, 592, 606, 660, 673, 703, 756, 761, 802, 844, 851, 871, 892, 920, 921, 957, 988, 1017, 1027, 1061, 1065, 1094, 1114, 1148, 1186, 1190, 1222, 1264, 1288, 1293, 1316, 1326, 1366, 1393, 1436, 1447, 1477, 1479, 1498, 1506, 1562, 1695, 1699, 1792, 3014, 3068, 3152, 3154, 3161, 3186, 3188, 3195, 3217, 3249, 3256, 3258
Zero-point energy: 5.692 eV
Entropy at 298.15 K (vibrations below 60 cm^-1 counted as 60): 524.6 J/(mol K)
Rotational constants (GHz): 0.922, 0.300, 0.279

O=C(Oc1ccccc1)[C@H]1CCC[C@@H]2NCC[C@H]2CC1, C17H23NO2:

43
O=C(Oc1ccccc1)[C@H]1CCC[C@@H]2NCC[C@H]2CC1
H 2.455 -0.298 3.013
C 4.473 -1.231 -1.641
H -1.276 -1.142 -0.555
C -5.911 2.712 -0.136
H 5.185 -0.427 -1.818
C 3.082 -0.925 -2.231
C 2.433 -1.745 1.433
H -2.714 3.861 -0.009
O -2.136 0.594 1.971
H 2.684 -2.836 -0.400
C -0.260 -1.080 -0.160
O -1.976 1.381 -0.140
C -0.113 0.205 0.693
H 2.763 -1.734 -2.891
H 0.625 -2.139 -1.809
C -4.862 3.622 -0.078
H 0.391 0.966 0.093
C 0.615 0.008 2.023
C 2.840 -1.805 -0.038
C 2.151 -0.859 -1.016
H -0.135 -1.945 0.490
H -6.932 3.064 -0.154
N 4.230 -1.379 -0.199
H 2.672 0.403 1.437
H 0.370 -0.430 -2.100
H 0.507 0.930 2.598
C -5.644 1.347 -0.172
C 2.102 -0.352 1.982
H 1.592 -2.417 1.610
C -3.300 1.811 -0.093
H -4.108 -0.168 -0.174
C -4.333 0.888 -0.151
C 0.700 -1.150 -1.347
H 3.266 -2.163 2.003
H 0.077 -0.757 2.588
H 4.881 -2.142 -2.090
H -5.064 4.683 -0.052
C -1.500 0.732 0.964
H 4.872 -2.034 0.226
H -6.456 0.636 -0.216
C -3.545 3.173 -0.054
H 3.066 -0.004 -2.811
H 2.232 0.144 -0.591

Frequencies (harmonic, cm-1): 7, 26, 35, 39, 43, 93, 120, 138, 165, 199, 236, 245, 267, 286, 305, 353, 361, 386, 417, 422, 454, 482, 506, 558, 579, 601, 623, 629, 698, 712, 742, 765, 784, 797, 809, 835, 840, 842, 852, 898, 908, 929, 940, 953, 972, 981, 1000, 1002, 1008, 1022, 1031, 1044, 1045, 1087, 1093, 1098, 1110, 1117, 1138, 1148, 1161, 1164, 1172, 1183, 1198, 1209, 1226, 1237, 1256, 1264, 1273, 1289, 1301, 1312, 1322, 1334, 1342, 1347, 1352, 1361, 1374, 1382, 1384, 1398, 1401, 1418, 1425, 1452, 1486, 1490, 1490, 1490, 1504, 1506, 1515, 1530, 1538, 1645, 1649, 1813, 2904, 3004, 3015, 3030, 3033, 3041, 3044, 3049, 3052, 3055, 3066, 3072, 3074, 3076, 3085, 3098, 3109, 3186, 3194, 3204, 3210, 3215, 3538
Zero-point energy: 10.249 eV
Entropy at 298.15 K (vibrations below 60 cm^-1 counted as 60): 569.7 J/(mol K)
Rotational constants (GHz): 0.926, 0.141, 0.133